Effects of one substituent (computed, gas phase, 298.15 K, machine-learned potential, ±0.5 kcal/mol):

Bond dissociation enthalpy:

substituent: molecule, product, bond dissociation enthalpy (kcal/mol)
carbamoyl: NC(=O)C(NC1CC1)C(=O)O, NC(=O)[C](NC1CC1)C(=O)O + [H], 77.5
4-aminophenyl: Nc1ccc(C(NC2CC2)C(=O)O)cc1, Nc1ccc([C](NC2CC2)C(=O)O)cc1 + [H], 76.2
H: O=C(O)CNC1CC1, O=C(O)[CH]NC1CC1 + [H], 79.9
difluoromethyl: O=C(O)C(NC1CC1)C(F)F, O=C(O)[C](NC1CC1)C(F)F + [H], 81.6
2-furyl: O=C(O)C(NC1CC1)c1ccco1, O=C(O)[C](NC1CC1)c1ccco1 + [H], 77.8
ethyl: CCC(NC1CC1)C(=O)O, CC[C](NC1CC1)C(=O)O + [H], 80.1

Deprotonation enthalpy:

substituent: molecule, product, deprotonation enthalpy (kcal/mol)
methylsulfonyl: CC(CCS(C)(=O)=O)Cc1ccccc1, CC(C[CH-]S(C)(=O)=O)Cc1ccccc1, 363.5
nitro: CC(CC[N+](=O)[O-])Cc1ccccc1, CC(C[CH-][N+](=O)[O-])Cc1ccccc1, 351.2
formyl: CC(CCC=O)Cc1ccccc1, CC(C[CH-]C=O)Cc1ccccc1, 357.2
methoxycarbonyl: COC(=O)CCC(C)Cc1ccccc1, COC(=O)[CH-]CC(C)Cc1ccccc1, 365.9
acetyl: CC(=O)CCC(C)Cc1ccccc1, CC(=O)[CH-]CC(C)Cc1ccccc1, 361.9
carbamoyl: CC(CCC(N)=O)Cc1ccccc1, CC(C[CH-]C(N)=O)Cc1ccccc1, 370.1
cyano: CC(CCC#N)Cc1ccccc1, CC(C[CH-]C#N)Cc1ccccc1, 368.9
carboxy: CC(CCC(=O)O)Cc1ccccc1, CC(C[CH-]C(=O)O)Cc1ccccc1, 364.8

Proton affinity:

substituent: molecule, product, proton affinity (kcal/mol)
trifluoromethoxy: CCN(C=O)COC(F)(F)F, CCN(C=[OH+])COC(F)(F)F, 203.5
cyclobutyl: CCN(C=O)CC1CCC1, CCN(C=[OH+])CC1CCC1, 217.4
methoxycarbonyl: CCN(C=O)CC(=O)OC, CCN(C=[OH+])CC(=O)OC, 216.8
4-pyridyl: CCN(C=O)Cc1ccncc1, CCN(C=[OH+])Cc1ccncc1, 211.4
formyl: CCN(C=O)CC=O, CCN(C=[OH+])CC=O, 211.7
H: CCN(C)C=O, CCN(C)C=[OH+], 213.8